## Conformers (calculated, isolated molecules, atoms numbered as in the SMILES, hydrogens last, ±0.4 kJ/mol)

### N#C[C@H]1CCC=C[C@H]1C(N)=O

| conformer | shape | relative energy (kJ/mol) |
| --- | --- | --- |
| 1 | C7-C8-C9-N10 25°; C8-C9-N10-H20 17° | 0.00 |
| 2 | C7-C8-C9-N10 -142°; C8-C9-N10-H20 -20° | 4.52 |
| 3 | C7-C8-C9-N10 38°; C8-C9-N10-H20 -18° | 12.26 |

### N#C[C@H]1CCC=C[C@@H]1C(N)=O

| conformer | shape | relative energy (kJ/mol) |
| --- | --- | --- |
| 1 | C7-C8-C9-N10 8°; C8-C9-N10-H20 -13° | 0.00 |
| 2 | C7-C8-C9-N10 151°; C8-C9-N10-H20 169° | 3.51 |
| 3 | C7-C8-C9-N10 -52°; C8-C9-N10-H20 18° | 13.63 |

### N#C[C@H]1CCC=C[C@H]1CF

| conformer | shape | relative energy (kJ/mol) |
| --- | --- | --- |
| 1 | C7-C8-C9-F10 -177° | 0.00 |
| 2 | C7-C8-C9-F10 61° | 5.59 |
| 3 | C7-C8-C9-F10 -161° | 12.25 |
| 4 | C7-C8-C9-F10 55° | 14.19 |

### N#C[C@H]1CCC=C[C@@H]1CF

| conformer | shape | relative energy (kJ/mol) |
| --- | --- | --- |
| 1 | C7-C8-C9-F10 -62° | 0.00 |
| 2 | C7-C8-C9-F10 174° | 0.49 |
| 3 | C7-C8-C9-F10 -67° | 5.76 |
| 4 | C7-C8-C9-F10 177° | 8.55 |

### N#C[C@H]1CCC=C[C@H]1c1ccncc1

| conformer | shape | relative energy (kJ/mol) |
| --- | --- | --- |
| 1 | C7-C8-C9-C10 39° | 0.00 |
| 2 | C7-C8-C9-C10 -150° | 0.59 |

### N#CC[C@H]1C=CCC[C@H]1Br

| conformer | shape | relative energy (kJ/mol) |
| --- | --- | --- |
| 1 | C2-C3-C4-C5 175° | 0.00 |
| 2 | C2-C3-C4-C5 -58° | 5.38 |
| 3 | C2-C3-C4-C5 -40° | 14.09 |